**Tautomeric equilibria (calculated, isolated molecules, 298.15 K, ±0.4 kcal/mol)**

{"tautomer_a": "CSc1cnc(F)[nH]1", "tautomer_b": "CSc1c[nH]c(F)n1", "delta_h_a_to_b_kcal_per_mol": -1.9, "delta_g_a_to_b_kcal_per_mol": -2.0}
{"tautomer_a": "N#CCN=CC=[N+]([O-])O", "tautomer_b": "N#CCN=CC[N+](=O)[O-]", "delta_h_a_to_b_kcal_per_mol": -4.5, "delta_g_a_to_b_kcal_per_mol": -5.7}
{"tautomer_a": "N#CCNC=C=[N+]([O-])O", "tautomer_b": "N#CCN=CC[N+](=O)[O-]", "delta_h_a_to_b_kcal_per_mol": -40.9, "delta_g_a_to_b_kcal_per_mol": -40.5}
{"tautomer_a": "N#CCNC=C[N+](=O)[O-]", "tautomer_b": "N#CCN=CC[N+](=O)[O-]", "delta_h_a_to_b_kcal_per_mol": 4.4, "delta_g_a_to_b_kcal_per_mol": 3.7}
{"tautomer_a": "CCc1cc[nH]c(=S)n1", "tautomer_b": "CCc1ccnc(S)n1", "delta_h_a_to_b_kcal_per_mol": -6.7, "delta_g_a_to_b_kcal_per_mol": -6.8}
{"tautomer_a": "CC=C1C=CN=C(S)N1", "tautomer_b": "CCc1ccnc(S)n1", "delta_h_a_to_b_kcal_per_mol": -18.1, "delta_g_a_to_b_kcal_per_mol": -17.4}
{"tautomer_a": "CC=C1C=CNC(S)=N1", "tautomer_b": "CCc1ccnc(S)n1", "delta_h_a_to_b_kcal_per_mol": -19.1, "delta_g_a_to_b_kcal_per_mol": -17.8}
{"tautomer_a": "C=CC(O)CC(O)=CF", "tautomer_b": "C=CC(O)CC(=O)CF", "delta_h_a_to_b_kcal_per_mol": -10.3, "delta_g_a_to_b_kcal_per_mol": -10.9}
{"tautomer_a": "C=CC(O)C=C(O)CF", "tautomer_b": "C=CC(O)CC(=O)CF", "delta_h_a_to_b_kcal_per_mol": -7.8, "delta_g_a_to_b_kcal_per_mol": -8.1}
{"tautomer_a": "CC(=O)CC(F)(F)F", "tautomer_b": "CC(O)=CC(F)(F)F", "delta_h_a_to_b_kcal_per_mol": 7.9, "delta_g_a_to_b_kcal_per_mol": 8.4}
{"tautomer_a": "C=C(O)CC(F)(F)F", "tautomer_b": "CC(O)=CC(F)(F)F", "delta_h_a_to_b_kcal_per_mol": -2.6, "delta_g_a_to_b_kcal_per_mol": -2.6}
{"tautomer_a": "CC#CC(C)C=CO", "tautomer_b": "CC#CC(C)CC=O", "delta_h_a_to_b_kcal_per_mol": -7.6, "delta_g_a_to_b_kcal_per_mol": -8.0}
{"tautomer_a": "OCC1=C(O)C1", "tautomer_b": "O=C1CC1CO", "delta_h_a_to_b_kcal_per_mol": -22.2, "delta_g_a_to_b_kcal_per_mol": -21.5}
{"tautomer_a": "OCC1C=C1O", "tautomer_b": "O=C1CC1CO", "delta_h_a_to_b_kcal_per_mol": -21.7, "delta_g_a_to_b_kcal_per_mol": -21.3}
{"tautomer_a": "O=C(C=CO)OCCO", "tautomer_b": "O=CCC(=O)OCCO", "delta_h_a_to_b_kcal_per_mol": 1.9, "delta_g_a_to_b_kcal_per_mol": 1.7}